## Proton affinities, calculated (gas phase, 298.15 K, ±0.4 kcal/mol)

### C=Cc1nc(O)co1

ion formed: atom; proton affinity (kcal/mol)
- C=Cc1[nH+]c(O)co1: N; 212.9
- C=Cc1nc([OH2+])co1: O; 170.2

### NC=CC(F)C=O

- [NH3+]C=CC(F)C=O: N; 206.6

### CSC1CC(N)C(=O)O1

- CSC1CC([NH3+])C(=O)O1: N; 213.6
- CSC1CC(N)C(=[OH+])O1: O; 206.3
- C[SH+]C1CC(N)C(=O)O1: S; 196.8
- CSC1CC(N)C(=O)[OH+]1: O; 182.5

### CCC(OC)OC

- CCC(OC)[OH+]C: O; 198.9